Conformers (computed, gas phase, atoms numbered as in the SMILES, hydrogens last, ±0.4 kJ/mol)

C=C[C@@H](Br)Cc1ccccc1

conformer: shape | ΔE (kJ/mol)
1: C1-C2-C3-Br4 118°; C2-C3-C5-C6 68°; C3-C5-C6-C7 83° | 0.0
2: C1-C2-C3-Br4 115°; C2-C3-C5-C6 174°; C3-C5-C6-C7 101° | 1.6
3: C1-C2-C3-Br4 118°; C2-C3-C5-C6 -52°; C3-C5-C6-C7 88° | 2.8
4: C1-C2-C3-Br4 -120°; C2-C3-C5-C6 173°; C3-C5-C6-C7 -76° | 4.1
5: C1-C2-C3-Br4 -114°; C2-C3-C5-C6 71°; C3-C5-C6-C7 -121° | 7.2

C=C[C@@H](C)Br

1: C1-C2-C3-C4 123° | 0.0
2: C1-C2-C3-C4 -2° | 1.7

C=CC[C@@H](Br)C=C

1: C1-C2-C3-C4 -117°; C2-C3-C4-Br5 174°; C3-C4-C6-C7 123° | 0.0
2: C1-C2-C3-C4 116°; C2-C3-C4-Br5 64°; C3-C4-C6-C7 124° | 0.3
3: C1-C2-C3-C4 -117°; C2-C3-C4-Br5 -65°; C3-C4-C6-C7 123° | 1.2
4: C1-C2-C3-C4 119°; C2-C3-C4-Br5 172°; C3-C4-C6-C7 125° | 1.5
5: C1-C2-C3-C4 -121°; C2-C3-C4-Br5 65°; C3-C4-C6-C7 124° | 2.2

C=CC[C@@H](Br)CC#N

1: C1-C2-C3-C4 -113°; C2-C3-C4-Br5 -66°; C3-C4-C6-C7 59° | 0.0
2: C1-C2-C3-C4 112°; C2-C3-C4-Br5 176°; C3-C4-C6-C7 -53° | 2.1
3: C1-C2-C3-C4 117°; C2-C3-C4-Br5 65°; C3-C4-C6-C7 63° | 2.9
4: C1-C2-C3-C4 -119°; C2-C3-C4-Br5 67°; C3-C4-C6-C7 63° | 4.2
5: C1-C2-C3-C4 107°; C2-C3-C4-Br5 -69°; C3-C4-C6-C7 58° | 5.3